Conformers of Nc1ccc(S(N)(=O)=O)c(OC(=O)[C@@H]2CCC[C@@H]3CNC[C@H]32)c1F, computed (gas phase, atoms numbered as in the SMILES, hydrogens last, from a machine-learned potential, ±0.4 kJ/mol):

conformer: shape | ΔE (kJ/mol)
1: H25-N1-C2-C3 26°; C4-C5-S6-N7 88°; C5-S6-N7-H29 -71°; C5-C10-O11-C12 69°; C10-O11-C12-O13 8°; C12 on C14 equatorial; C19 on C18 equatorial; C21 on C22 equatorial; hydrogen bond N7-H···O13 2.03 Å | 0.0
2: H25-N1-C2-C3 -25°; C4-C5-S6-N7 121°; C5-S6-N7-H29 -98°; C5-C10-O11-C12 112°; C10-O11-C12-O13 -1°; C12 on C14 equatorial; C19 on C18 equatorial; C21 on C22 equatorial | 13.5
3: H25-N1-C2-C3 -26°; C4-C5-S6-N7 -120°; C5-S6-N7-H29 95°; C5-C10-O11-C12 -111°; C10-O11-C12-O13 2°; C12 on C14 equatorial; C19 on C18 equatorial; C21 on C22 equatorial | 14.3
4: H25-N1-C2-C3 26°; C4-C5-S6-N7 0°; C5-S6-N7-H29 -115°; C5-C10-O11-C12 -117°; C10-O11-C12-O13 6°; C12 on C14 equatorial; C19 on C18 equatorial; C21 on C22 equatorial | 17.7
5: H25-N1-C2-C3 -27°; C4-C5-S6-N7 -5°; C5-S6-N7-H29 121°; C5-C10-O11-C12 -112°; C10-O11-C12-O13 6°; C12 on C14 equatorial; C19 on C18 equatorial; C21 on C22 equatorial | 24.0